## Bond dissociation enthalpy by substituent, computed (isolated molecules, 298.15 K, ±0.6 kcal/mol)

substituent: molecule | product | bond dissociation enthalpy (kcal/mol)
- cyclopropyl: N#Cc1ccc(CC(C=O)C2CC2)cc1 | [CH2]c1ccc(C#N)cc1 + O=C[CH]C1CC1 | 64.0
- chloro: N#Cc1ccc(CC(Cl)C=O)cc1 | [CH2]c1ccc(C#N)cc1 + O=C[CH]Cl | 66.4
- H: N#Cc1ccc(CCC=O)cc1 | [CH2]c1ccc(C#N)cc1 + [CH2]C=O | 70.3
- methyl: CC(C=O)Cc1ccc(C#N)cc1 | C[CH]C=O + [CH2]c1ccc(C#N)cc1 | 66.2
- carboxy: N#Cc1ccc(CC(C=O)C(=O)O)cc1 | [CH2]c1ccc(C#N)cc1 + O=C[CH]C(=O)O | 67.6
- isopropenyl: C=C(C)C(C=O)Cc1ccc(C#N)cc1 | C=C(C)[CH]C=O + [CH2]c1ccc(C#N)cc1 | 58.6
- 2-thienyl: N#Cc1ccc(CC(C=O)c2cccs2)cc1 | [CH2]c1ccc(C#N)cc1 + O=C[CH]c1cccs1 | 56.6